Effects of one substituent (computed, isolated molecules, 298.15 K, machine-learned potential, ±0.5 kcal/mol)

Bond dissociation enthalpy

{"substituent": "dihydroxyboryl", "molecule": "C=CCB(O)O", "product": "C=[C]CB(O)O + [H]", "bond_dissociation_enthalpy_kcal_per_mol": 106.9}
{"substituent": "tert-butyl", "molecule": "C=CCC(C)(C)C", "product": "C=[C]CC(C)(C)C + [H]", "bond_dissociation_enthalpy_kcal_per_mol": 107.0}
{"substituent": "dimethylphosphino", "molecule": "C=CCP(C)C", "product": "C=[C]CP(C)C + [H]", "bond_dissociation_enthalpy_kcal_per_mol": 107.5}
{"substituent": "ethyl", "molecule": "C=CCCC", "product": "C=[C]CCC + [H]", "bond_dissociation_enthalpy_kcal_per_mol": 107.6}
{"substituent": "mercapto", "molecule": "C=CCS", "product": "C=[C]CS + [H]", "bond_dissociation_enthalpy_kcal_per_mol": 107.6}
{"substituent": "phenyl", "molecule": "allylbenzene, C=CCc1ccccc1", "product": "C=[C]Cc1ccccc1 + [H]", "bond_dissociation_enthalpy_kcal_per_mol": 107.7}
{"substituent": "cyclopropyl", "molecule": "allylcyclopropane, C=CCC1CC1", "product": "C=[C]CC1CC1 + [H]", "bond_dissociation_enthalpy_kcal_per_mol": 107.7}
{"substituent": "chloro", "molecule": "C=CCCl", "product": "C=[C]CCl + [H]", "bond_dissociation_enthalpy_kcal_per_mol": 107.8}
{"substituent": "4-chlorophenyl", "molecule": "C=CCc1ccc(Cl)cc1", "product": "C=[C]Cc1ccc(Cl)cc1 + [H]", "bond_dissociation_enthalpy_kcal_per_mol": 107.9}
{"substituent": "2-oxopropyl", "molecule": "C=CCCC(C)=O", "product": "C=[C]CCC(C)=O + [H]", "bond_dissociation_enthalpy_kcal_per_mol": 107.9}
{"substituent": "acetyl", "molecule": "C=CCC(C)=O", "product": "C=[C]CC(C)=O + [H]", "bond_dissociation_enthalpy_kcal_per_mol": 108.1}
{"substituent": "4-nitrophenyl", "molecule": "C=CCc1ccc([N+](=O)[O-])cc1", "product": "C=[C]Cc1ccc([N+](=O)[O-])cc1 + [H]", "bond_dissociation_enthalpy_kcal_per_mol": 108.1}
{"substituent": "2-thienyl", "molecule": "2-allylthiophene, C=CCc1cccs1", "product": "C=[C]Cc1cccs1 + [H]", "bond_dissociation_enthalpy_kcal_per_mol": 108.3}
{"substituent": "2-furyl", "molecule": "2-allylfuran, C=CCc1ccco1", "product": "C=[C]Cc1ccco1 + [H]", "bond_dissociation_enthalpy_kcal_per_mol": 108.4}
{"substituent": "oxiranyl", "molecule": "allyloxirane, C=CCC1CO1", "product": "C=[C]CC1CO1 + [H]", "bond_dissociation_enthalpy_kcal_per_mol": 108.4}
{"substituent": "cyanomethyl", "molecule": "C=CCCC#N", "product": "C=[C]CCC#N + [H]", "bond_dissociation_enthalpy_kcal_per_mol": 108.5}
{"substituent": "methylsulfonyl", "molecule": "C=CCS(C)(=O)=O", "product": "C=[C]CS(C)(=O)=O + [H]", "bond_dissociation_enthalpy_kcal_per_mol": 109.0}
{"substituent": "acetamido", "molecule": "C=CCNC(C)=O", "product": "C=[C]CNC(C)=O + [H]", "bond_dissociation_enthalpy_kcal_per_mol": 109.2}
{"substituent": "ethynyl", "molecule": "allylacetylene, C#CCC=C", "product": "C#CC[C]=C + [H]", "bond_dissociation_enthalpy_kcal_per_mol": 109.2}
{"substituent": "trifluoromethyl", "molecule": "C=CCC(F)(F)F", "product": "C=[C]CC(F)(F)F + [H]", "bond_dissociation_enthalpy_kcal_per_mol": 109.7}

{"substituent": "aminomethyl", "molecule": "COCC(O)CCN", "product": "COC[C](O)CCN + [H]", "bond_dissociation_enthalpy_kcal_per_mol": 91.6}
{"substituent": "methylsulfonyl", "molecule": "COCC(O)CS(C)(=O)=O", "product": "COC[C](O)CS(C)(=O)=O + [H]", "bond_dissociation_enthalpy_kcal_per_mol": 92.3}
{"substituent": "nitro", "molecule": "COCC(O)C[N+](=O)[O-]", "product": "COC[C](O)C[N+](=O)[O-] + [H]", "bond_dissociation_enthalpy_kcal_per_mol": 93.3}
{"substituent": "fluoro", "molecule": "COCC(O)CF", "product": "COC[C](O)CF + [H]", "bond_dissociation_enthalpy_kcal_per_mol": 93.5}
{"substituent": "carbamoyl", "molecule": "COCC(O)CC(N)=O", "product": "COC[C](O)CC(N)=O + [H]", "bond_dissociation_enthalpy_kcal_per_mol": 93.9}
{"substituent": "H", "molecule": "COCC(C)O", "product": "COC[C](C)O + [H]", "bond_dissociation_enthalpy_kcal_per_mol": 94.1}
{"substituent": "phenyl", "molecule": "COCC(O)Cc1ccccc1", "product": "COC[C](O)Cc1ccccc1 + [H]", "bond_dissociation_enthalpy_kcal_per_mol": 94.1}
{"substituent": "ethyl", "molecule": "CCCC(O)COC", "product": "CCC[C](O)COC + [H]", "bond_dissociation_enthalpy_kcal_per_mol": 94.4}
{"substituent": "cyclopropyl", "molecule": "COCC(O)CC1CC1", "product": "COC[C](O)CC1CC1 + [H]", "bond_dissociation_enthalpy_kcal_per_mol": 94.5}
{"substituent": "mercapto", "molecule": "COCC(O)CS", "product": "COC[C](O)CS + [H]", "bond_dissociation_enthalpy_kcal_per_mol": 94.6}
{"substituent": "2-furyl", "molecule": "COCC(O)Cc1ccco1", "product": "COC[C](O)Cc1ccco1 + [H]", "bond_dissociation_enthalpy_kcal_per_mol": 94.8}
{"substituent": "chloro", "molecule": "COCC(O)CCl", "product": "COC[C](O)CCl + [H]", "bond_dissociation_enthalpy_kcal_per_mol": 95.2}

Deprotonation enthalpy

{"substituent": "methylsulfonyl", "molecule": "COC(=O)C1CCN(S(C)(=O)=O)C1", "product": "COC(=O)[C-]1CCN(S(C)(=O)=O)C1", "deprotonation_enthalpy_kcal_per_mol": 354.8}
{"substituent": "nitro", "molecule": "COC(=O)C1CCN([N+](=O)[O-])C1", "product": "COC(=O)[C-]1CCN([N+](=O)[O-])C1", "deprotonation_enthalpy_kcal_per_mol": 355.6}
{"substituent": "formyl", "molecule": "COC(=O)C1CCN(C=O)C1", "product": "COC(=O)[C-]1CCN(C=O)C1", "deprotonation_enthalpy_kcal_per_mol": 359.9}
{"substituent": "acetamido", "molecule": "COC(=O)C1CCN(NC(C)=O)C1", "product": "COC(=O)[C-]1CCN(NC(C)=O)C1", "deprotonation_enthalpy_kcal_per_mol": 360.4}
{"substituent": "acetyl", "molecule": "COC(=O)C1CCN(C(C)=O)C1", "product": "COC(=O)[C-]1CCN(C(C)=O)C1", "deprotonation_enthalpy_kcal_per_mol": 361.0}
{"substituent": "trifluoromethyl", "molecule": "COC(=O)C1CCN(C(F)(F)F)C1", "product": "COC(=O)[C-]1CCN(C(F)(F)F)C1", "deprotonation_enthalpy_kcal_per_mol": 361.2}
{"substituent": "carbamoyl", "molecule": "COC(=O)C1CCN(C(N)=O)C1", "product": "COC(=O)[C-]1CCN(C(N)=O)C1", "deprotonation_enthalpy_kcal_per_mol": 361.2}
{"substituent": "acetoxy", "molecule": "COC(=O)C1CCN(OC(C)=O)C1", "product": "COC(=O)[C-]1CCN(OC(C)=O)C1", "deprotonation_enthalpy_kcal_per_mol": 361.6}
{"substituent": "carboxy", "molecule": "COC(=O)C1CCN(C(=O)O)C1", "product": "COC(=O)[C-]1CCN(C(=O)O)C1", "deprotonation_enthalpy_kcal_per_mol": 361.7}
{"substituent": "phenyl", "molecule": "COC(=O)C1CCN(c2ccccc2)C1", "product": "COC(=O)[C-]1CCN(c2ccccc2)C1", "deprotonation_enthalpy_kcal_per_mol": 362.9}
{"substituent": "ethynyl", "molecule": "C#CN1CCC(C(=O)OC)C1", "product": "C#CN1CC[C-](C(=O)OC)C1", "deprotonation_enthalpy_kcal_per_mol": 363.4}
{"substituent": "fluoro", "molecule": "COC(=O)C1CCN(F)C1", "product": "COC(=O)[C-]1CCN(F)C1", "deprotonation_enthalpy_kcal_per_mol": 364.7}
{"substituent": "vinyl", "molecule": "C=CN1CCC(C(=O)OC)C1", "product": "C=CN1CC[C-](C(=O)OC)C1", "deprotonation_enthalpy_kcal_per_mol": 364.9}
{"substituent": "hydroxymethyl", "molecule": "COC(=O)C1CCN(CO)C1", "product": "COC(=O)[C-]1CCN(CO)C1", "deprotonation_enthalpy_kcal_per_mol": 366.6}
{"substituent": "amino", "molecule": "COC(=O)C1CCN(N)C1", "product": "COC(=O)[C-]1CCN(N)C1", "deprotonation_enthalpy_kcal_per_mol": 367.1}
{"substituent": "hydroxy", "molecule": "COC(=O)C1CCN(O)C1", "product": "COC(=O)[C-]1CCN(O)C1", "deprotonation_enthalpy_kcal_per_mol": 368.3}
{"substituent": "dimethylamino", "molecule": "COC(=O)C1CCN(N(C)C)C1", "product": "COC(=O)[C-]1CCN(N(C)C)C1", "deprotonation_enthalpy_kcal_per_mol": 369.5}
{"substituent": "cyclopropyl", "molecule": "COC(=O)C1CCN(C2CC2)C1", "product": "COC(=O)[C-]1CCN(C2CC2)C1", "deprotonation_enthalpy_kcal_per_mol": 369.5}
{"substituent": "ethyl", "molecule": "CCN1CCC(C(=O)OC)C1", "product": "CCN1CC[C-](C(=O)OC)C1", "deprotonation_enthalpy_kcal_per_mol": 369.7}
{"substituent": "H", "molecule": "COC(=O)C1CCNC1", "product": "COC(=O)[C-]1CCNC1", "deprotonation_enthalpy_kcal_per_mol": 370.2}